Bond dissociation enthalpy by substituent (computed, isolated molecules, 298.15 K, machine-learned potential, ±0.5 kcal/mol):

| substituent | molecule | product | bond dissociation enthalpy (kcal/mol) |
| --- | --- | --- | --- |
| hydroxy | CC(=O)OC(O)CCCl | [CH2]C(=O)OC(O)CCCl + [H] | 98.5 |
| H | CC(=O)OCCCCl | [CH2]C(=O)OCCCCl + [H] | 98.4 |
| amino | CC(=O)OC(N)CCCl | [CH2]C(=O)OC(N)CCCl + [H] | 98.4 |
| cyclopropyl | CC(=O)OC(CCCl)C1CC1 | [CH2]C(=O)OC(CCCl)C1CC1 + [H] | 100.0 |
| propargyl | C#CCC(CCCl)OC(C)=O | C#CCC(CCCl)OC([CH2])=O + [H] | 98.8 |